# Conformers (computed, isolated molecules, atoms numbered as in the SMILES, hydrogens last, machine-learned potential, ±0.1 kcal/mol)

## C#CC/C=C/C=C\C=C/C=O

| conformer | shape | energy above the lowest (kcal/mol) |
| --- | --- | --- |
| 1 | C2-C3-C4-C5 0°; C4-C5-C6-C7 180°; C6-C7-C8-C9 -180°; C8-C9-C10-O11 -180° | 0.00 |
| 2 | C2-C3-C4-C5 121°; C4-C5-C6-C7 179°; C6-C7-C8-C9 -180°; C8-C9-C10-O11 180° | 0.98 |
| 3 | C2-C3-C4-C5 -3°; C4-C5-C6-C7 -177°; C6-C7-C8-C9 51°; C8-C9-C10-O11 -176° | 2.56 |
| 4 | C2-C3-C4-C5 2°; C4-C5-C6-C7 42°; C6-C7-C8-C9 -169°; C8-C9-C10-O11 -179° | 3.05 |

## C#CC/C=C/C=C/C=C\CC

| conformer | shape | energy above the lowest (kcal/mol) |
| --- | --- | --- |
| 1 | C2-C3-C4-C5 1°; C4-C5-C6-C7 -179°; C6-C7-C8-C9 -179°; C8-C9-C10-C11 -111° | 0.00 |
| 2 | C2-C3-C4-C5 124°; C4-C5-C6-C7 -179°; C6-C7-C8-C9 -179°; C8-C9-C10-C11 -115° | 0.58 |
| 3 | C2-C3-C4-C5 123°; C4-C5-C6-C7 179°; C6-C7-C8-C9 179°; C8-C9-C10-C11 -112° | 0.58 |
| 4 | C2-C3-C4-C5 -122°; C4-C5-C6-C7 -179°; C6-C7-C8-C9 -179°; C8-C9-C10-C11 -114° | 0.59 |
| 5 | C2-C3-C4-C5 0°; C4-C5-C6-C7 180°; C6-C7-C8-C9 180°; C8-C9-C10-C11 -1° | 3.07 |

## C#CC/C=C/C=C/C=C/CC#N

| conformer | shape | energy above the lowest (kcal/mol) |
| --- | --- | --- |
| 1 | C2-C3-C4-C5 0°; C4-C5-C6-C7 180°; C6-C7-C8-C9 180°; C8-C9-C10-C11 0° | 0.00 |
| 2 | C2-C3-C4-C5 0°; C4-C5-C6-C7 -180°; C6-C7-C8-C9 -180°; C8-C9-C10-C11 -122° | 0.78 |
| 3 | C2-C3-C4-C5 -122°; C4-C5-C6-C7 -179°; C6-C7-C8-C9 -179°; C8-C9-C10-C11 123° | 1.44 |
| 4 | C2-C3-C4-C5 0°; C4-C5-C6-C7 179°; C6-C7-C8-C9 -31°; C8-C9-C10-C11 0° | 3.22 |
| 5 | C2-C3-C4-C5 1°; C4-C5-C6-C7 31°; C6-C7-C8-C9 -179°; C8-C9-C10-C11 3° | 3.25 |

## C#CC/C=C/C=C/C=C\CC#N

| conformer | shape | energy above the lowest (kcal/mol) |
| --- | --- | --- |
| 1 | C2-C3-C4-C5 0°; C4-C5-C6-C7 180°; C6-C7-C8-C9 179°; C8-C9-C10-C11 126° | 0.00 |
| 2 | C2-C3-C4-C5 0°; C4-C5-C6-C7 -179°; C6-C7-C8-C9 180°; C8-C9-C10-C11 121° | 0.01 |
| 3 | C2-C3-C4-C5 122°; C4-C5-C6-C7 179°; C6-C7-C8-C9 179°; C8-C9-C10-C11 120° | 0.74 |
| 4 | C2-C3-C4-C5 -126°; C4-C5-C6-C7 179°; C6-C7-C8-C9 179°; C8-C9-C10-C11 123° | 0.78 |
| 5 | C2-C3-C4-C5 -122°; C4-C5-C6-C7 -179°; C6-C7-C8-C9 -180°; C8-C9-C10-C11 120° | 0.79 |

## C#CC/C=C/C=C\C=C/CC#N

| conformer | shape | energy above the lowest (kcal/mol) |
| --- | --- | --- |
| 1 | C2-C3-C4-C5 1°; C4-C5-C6-C7 180°; C6-C7-C8-C9 179°; C8-C9-C10-C11 134° | 0.00 |
| 2 | C2-C3-C4-C5 0°; C4-C5-C6-C7 179°; C6-C7-C8-C9 179°; C8-C9-C10-C11 119° | 0.00 |
| 3 | C2-C3-C4-C5 124°; C4-C5-C6-C7 -179°; C6-C7-C8-C9 -179°; C8-C9-C10-C11 -123° | 0.87 |
| 4 | C2-C3-C4-C5 -122°; C4-C5-C6-C7 -178°; C6-C7-C8-C9 -179°; C8-C9-C10-C11 -119° | 0.94 |
| 5 | C2-C3-C4-C5 124°; C4-C5-C6-C7 -170°; C6-C7-C8-C9 54°; C8-C9-C10-C11 -116° | 0.95 |

## C#CC/C=C/C=C\C=C\CC#N

| conformer | shape | energy above the lowest (kcal/mol) |
| --- | --- | --- |
| 1 | C2-C3-C4-C5 0°; C4-C5-C6-C7 -180°; C6-C7-C8-C9 180°; C8-C9-C10-C11 0° | 0.00 |
| 2 | C2-C3-C4-C5 123°; C4-C5-C6-C7 180°; C6-C7-C8-C9 -179°; C8-C9-C10-C11 1° | 0.86 |
| 3 | C2-C3-C4-C5 0°; C4-C5-C6-C7 -180°; C6-C7-C8-C9 -180°; C8-C9-C10-C11 123° | 0.99 |
| 4 | C2-C3-C4-C5 122°; C4-C5-C6-C7 179°; C6-C7-C8-C9 -180°; C8-C9-C10-C11 123° | 1.92 |
| 5 | C2-C3-C4-C5 121°; C4-C5-C6-C7 179°; C6-C7-C8-C9 -180°; C8-C9-C10-C11 -123° | 1.98 |